Computed enthalpies of isomers (isolated molecules, 298.15 K, from a machine-learned potential, ±0.9 kJ/mol)

C11H14O2

| isomer | enthalpy above the lowest of these (kJ/mol) |
| --- | --- |
| C#C[C@H](C=C)C[C@@H](C=C)OC(C)=O | 0 |
| C#C[C@H](C=C)C[C@H](C=C)OC(C)=O | 0 |

C6H9NO2Si

| isomer | enthalpy above the lowest of these (kJ/mol) |
| --- | --- |
| N#CCCOC(=O)/C=C\[SiH3] | 0 |
| N#CCCOC(=O)/C=C/[SiH3] | 2 |

C11H20N2S

| isomer | enthalpy above the lowest of these (kJ/mol) |
| --- | --- |
| C#C[C@H]1CCCN[C@](S)(N(C)C)[C@H]1C | 0 |
| C#C[C@H]1CCCN[C@@](S)(N(C)C)[C@H]1C | 9 |
| C#C[C@H]1CCCN[C@@](S)(N(C)C)[C@@H]1C | 9 |
| C#C[C@H]1CCCN[C@](S)(N(C)C)[C@@H]1C | 15 |

C9H11NS

| isomer | enthalpy above the lowest of these (kJ/mol) |
| --- | --- |
| CS[N@]1C[C@H]1c1ccccc1 | 0 |
| CS[N@]1C[C@@H]1c1ccccc1 | 11 |